**Computed tautomers (isolated molecules, 298.15 K, ±1.5 kJ/mol)**

tautomer A     tautomer B     ΔH (A to B) (kJ/mol)  ΔG (A to B) (kJ/mol)
NC(O)=COCCl    NC(=O)COCCl    -102                  -103
N=C(O)COCCl    NC(=O)COCCl    -51                   -53
CC#CCC(O)=CSC  CC#CCC(=O)CSC  -25                   -26
CC#CC=C(O)CSC  CC#CCC(=O)CSC  -16                   -17